Electron affinities of radicals, computed (isolated molecules, 298.15 K, from a machine-learned potential, ±0.6 kcal/mol):

radical	anion	electron affinity (kcal/mol)
CCC([O])Cc1ccccc1	CCC([O-])Cc1ccccc1	51.8
COC1=Nc2ccc(C(F)(F)F)cc2[N]1	COc1nc2ccc(C(F)(F)F)cc2[n-]1	78.0